## Calculated reaction thermochemistry (isolated molecules, 298.15 K, from a machine-learned potential, ±3 kJ/mol)

| reaction | type | heat of reaction (kJ/mol) |
| --- | --- | --- |
| COC(=O)C[SiH2]c1ccccc1 + ClCl (chlorine) = COC(=O)C(Cl)[SiH2]c1ccccc1 + Cl (hydrogen chloride) | chlorination of a saturated carbon | -97.5 |
| COC(=O)C[SiH2]c1ccccc1 + C (methane) = COC(C)=O (methyl acetate) + C[SiH2]c1ccccc1 | exchange of groups with methane | 11.2 |
| COC(=O)C[SiH2]c1ccco1 + ClCl (chlorine) = COC(=O)C[SiH2]c1ccc(Cl)o1 + Cl (hydrogen chloride) | chlorination of the aromatic ring | -112.3 |
| COC(=O)C[SiH2]c1ccco1 + C (methane) = COC(C)=O (methyl acetate) + C[SiH2]c1ccco1 | exchange of groups with methane | 8.0 |
| COC(=O)[SiH2]CNC(C)=O + O (water) = CC(=O)NC[SiH2]C(=O)O + CO (methanol) | hydrolysis of the C(=O)-O bond | 20.0 |
| COC(=O)[SiH2]CNC(C)=O + O (water) = CC(=O)O (acetic acid) + COC(=O)[SiH2]CN | hydrolysis of the C(=O)-N bond | 28.9 |
| COC[SiH2]C + ClCl (chlorine) = COC[SiH2]CCl + Cl (hydrogen chloride) | chlorination of a saturated carbon | -103.8 |
| COC[SiH2]C + ClCl (chlorine) = COC(Cl)[SiH2]C + Cl (hydrogen chloride) | chlorination of a saturated carbon | -140.6 |